Conformers, calculated (gas phase, atoms numbered as in the SMILES, hydrogens last, machine-learned potential, ±0.1 kcal/mol)

Cc1ccc(/C(O)=C/C(=O)CS(C)(=O)=O)cc1

{"conformer": "1", "shape": "C4-C5-C6-O7 -161°; C5-C6-O7-H23 -180°; C6-C8-C9-O10 0°; C8-C9-C11-S12 -79°; C9-C11-S12-C13 -59°; hydrogen bond O7-H···O10 1.64 Å", "delta_e_kcal_per_mol": 0.00}
{"conformer": "2", "shape": "C4-C5-C6-O7 -15°; C5-C6-O7-H23 180°; C6-C8-C9-O10 0°; C8-C9-C11-S12 95°; C9-C11-S12-C13 67°; hydrogen bond O7-H···O10 1.63 Å", "delta_e_kcal_per_mol": 0.10}
{"conformer": "3", "shape": "C4-C5-C6-O7 166°; C5-C6-O7-H23 179°; C6-C8-C9-O10 1°; C8-C9-C11-S12 -97°; C9-C11-S12-C13 -66°; hydrogen bond O7-H···O10 1.62 Å", "delta_e_kcal_per_mol": 0.25}
{"conformer": "4", "shape": "C4-C5-C6-O7 17°; C5-C6-O7-H23 180°; C6-C8-C9-O10 -2°; C8-C9-C11-S12 -56°; C9-C11-S12-C13 -171°; hydrogen bond O7-H···O10 1.64 Å", "delta_e_kcal_per_mol": 2.10}

Cc1ccc(/C(O)=C\C(=O)CS(C)(=O)=O)cc1

{"conformer": "1", "shape": "C4-C5-C6-O7 126°; C5-C6-O7-H23 -9°; C6-C8-C9-O10 -23°; C8-C9-C11-S12 -105°; C9-C11-S12-C13 -72°", "delta_e_kcal_per_mol": 0.00}
{"conformer": "2", "shape": "C4-C5-C6-O7 127°; C5-C6-O7-H23 -7°; C6-C8-C9-O10 2°; C8-C9-C11-S12 93°; C9-C11-S12-C13 66°", "delta_e_kcal_per_mol": 0.83}
{"conformer": "3", "shape": "C4-C5-C6-O7 -48°; C5-C6-O7-H23 -8°; C6-C8-C9-O10 1°; C8-C9-C11-S12 93°; C9-C11-S12-C13 66°", "delta_e_kcal_per_mol": 0.85}